A distorted molecule, calculated forces (kJ/mol/Å, ±0.9) and positions (Å). Atoms in the order of the SMILES, hydrogens last

# C[C@@H](CBr)OC(=O)Cc1ccc([N+](=O)[O-])cc1

Energy above the relaxed shape: 164.3 kJ/mol

{"atoms": ["C", "C", "C", "Br", "O", "C", "O", "C", "C", "C", "C", "C", "N", "O", "O", "C", "C", "H", "H", "H", "H", "H", "H", "H", "H", "H", "H", "H", "H"],
 "forces": [[-114.6, -199.9, 123.6], [187.9, -123.5, 83.3], [-58.5, -319.6, -65.2], [-126.1, 29.1, 14.2], [-17.7, 166.3, -253.1], [94.3, 125.8, 157.3], [25.3, -4.7, -37.7], [-168.2, -135.8, 166.4], [499.8, 10.2, 279.1], [-75.4, 22.3, 82.7], [190.8, 85.9, 134.0], [-206.8, -37.9, -24.6], [-115.9, 167.3, 320.7], [97.1, 3.8, 32.1], [-12.1, -117.7, -274.4], [463.5, 57.2, 208.9], [-529.3, -230.1, -646.6], [36.7, -55.5, -35.6], [102.9, 221.4, -96.9], [-81.7, 16.3, -10.6], [-145.9, 23.5, 21.0], [76.9, -33.0, 193.2], [103.7, 343.0, -148.8], [1.0, -44.0, -23.1], [-35.4, 27.0, -65.5], [-41.6, 11.1, -24.9], [19.4, -96.2, -168.6], [-190.2, -33.9, -158.5], [20.2, 121.5, 217.8]],
 "positions": [[1.563, 1.166, -3.148], [1.969, 1.025, -1.717], [1.567, 2.162, -0.8], [-0.287, 2.257, -0.588], [1.431, -0.26, -1.186], [1.998, -0.784, -0.144], [2.924, -0.307, 0.477], [1.203, -1.9, 0.321], [-0.191, -1.375, 0.82], [-0.255, -0.785, 2.091], [-1.504, -0.307, 2.544], [-2.547, -0.374, 1.656], [-3.844, 0.126, 2.077], [-4.842, -0.002, 1.37], [-3.876, 0.679, 3.244], [-2.573, -1.026, 0.444], [-1.261, -1.471, 0.107], [1.892, 0.321, -3.711], [1.954, 2.017, -3.552], [0.5, 1.186, -3.221], [3.111, 0.919, -1.682], [1.993, 2.032, 0.128], [1.939, 2.986, -1.219], [1.008, -2.575, -0.493], [1.726, -2.409, 1.159], [0.633, -0.757, 2.731], [-1.638, 0.215, 3.552], [-3.412, -1.023, -0.128], [-1.224, -2.027, -0.945]]}